Reaction thermochemistry (calculated, gas phase, 298.15 K, ±0.03 eV)

{"reaction": "CC(Br)NC(=O)c1ccccc1 + chlorine (ClCl) = O=C(NC(Br)CCl)c1ccccc1 + hydrogen chloride (Cl)", "type": "chlorination of a saturated carbon", "delta_h_ev": -1.165, "delta_g_ev": -1.137}
{"reaction": "CC(Br)NC(=O)c1ccccc1 + chlorine (ClCl) = CC(Br)NC(=O)c1ccc(Cl)cc1 + hydrogen chloride (Cl)", "type": "chlorination of the aromatic ring", "delta_h_ev": -1.260, "delta_g_ev": -1.234}
{"reaction": "CC(Br)NC(=O)c1ccccc1 + water (O) = CC(N)Br + benzoic acid (O=C(O)c1ccccc1)", "type": "hydrolysis of the C(=O)-N bond", "delta_h_ev": 0.028, "delta_g_ev": -0.041}
{"reaction": "CC(Br)NC(=O)c1ccccc1 = C=CNC(=O)c1ccccc1 + hydrogen bromide (Br)", "type": "loss of hydrogen bromide", "delta_h_ev": 0.722, "delta_g_ev": 0.251}
{"reaction": "CC(Br)NC(=O)c1ccccc1 + chlorine (ClCl) = CC(Br)NC(=O)c1cccc(Cl)c1 + hydrogen chloride (Cl)", "type": "chlorination of the aromatic ring", "delta_h_ev": -1.248, "delta_g_ev": -1.220}
{"reaction": "CC(Br)NC(=O)c1ccccc1 + methane (C) = ethane (CC) + O=C(NCBr)c1ccccc1", "type": "exchange of groups with methane", "delta_h_ev": 0.285, "delta_g_ev": 0.239}
{"reaction": "CC(Br)NC(=O)c1ccccc1 + nitric acid (O[N+](=O)[O-]) = CC(Br)NC(=O)c1cccc([N+](=O)[O-])c1 + water (O)", "type": "nitration of the aromatic ring with nitric acid", "delta_h_ev": -1.278, "delta_g_ev": -1.208}
{"reaction": "CC(Br)NC(=O)c1ccccc1 + nitric acid (O[N+](=O)[O-]) = CC(Br)NC(=O)c1ccccc1[N+](=O)[O-] + water (O)", "type": "nitration of the aromatic ring with nitric acid", "delta_h_ev": -1.039, "delta_g_ev": -0.957}